Computed electron affinities of radicals (gas phase, 298.15 K, machine-learned potential, ±1.9 kJ/mol)

radical: anion | electron affinity (kJ/mol)
CN(C)CC(Cl)=N[O]: CN(C)CC(Cl)=N[O-] | 206.4